## Calculated electron affinities of radicals (isolated molecules, 298.15 K, machine-learned potential, ±1.8 kJ/mol)

| radical | anion | electron affinity (kJ/mol) |
| --- | --- | --- |
| C=CC=NCC[O] | C=CC=NCC[O-] | 203.3 |
| [NH]CCCC[N+](=O)[O-] | [NH-]CCCC[N+](=O)[O-] | 114.4 |
| [C]#CCCN=C(C)OC | [C-]#CCCN=C(C)OC | 293.3 |
| [C]#CCCC(O)O | [C-]#CCCC(O)O | 335.3 |
| C#CCCC([O])O | C#CCCC([O-])O | 252.7 |
| CN(C)C(=O)[CH]Br | CN(C)C(=O)[CH-]Br | 182.3 |